Reaction thermochemistry (calculated, isolated molecules, 298.15 K, from a machine-learned potential, ±4 kJ/mol)

reaction	type	ΔH (kJ/mol)	ΔG (kJ/mol)	log10 K
CS(=O)(=O)C1CCNC1N=Cc1nccnn1 + ClCl (chlorine) ⇌ CS(=O)(=O)C1CCNC1N=Cc1nncc(Cl)n1 + Cl (hydrogen chloride)	chlorination of the aromatic ring	-126.7	-123.3	21.6
CS(=O)(=O)C1CCNC1N=Cc1nccnn1 + ClCl (chlorine) ⇌ CS(=O)(=O)C1(Cl)CCNC1N=Cc1nccnn1 + Cl (hydrogen chloride)	chlorination of a saturated carbon	-106.9	-102.6	18.0
CS(=O)(=O)C1CCNC1N=Cc1nccnn1 + C (methane) ⇌ C=NC1NCCC1S(C)(=O)=O + Cc1nccnn1	exchange of groups with methane	22.4	8.5	-1.5
CS(=O)(=O)C1CCNC1N=Cc1nccnn1 + ClCl (chlorine) ⇌ CS(=O)(=O)C1CCNC1N=Cc1ncc(Cl)nn1 + Cl (hydrogen chloride)	chlorination of the aromatic ring	-114.3	-111.8	19.6
CS(=O)(=O)C1CCNC1N=Cc1nccnn1 + [H][H] (hydrogen) ⇌ CS(=O)(=O)C1CCNC1NCc1nccnn1	hydrogenation of the C=N bond	-95.3	-56.0	9.8
CS(=O)(=O)C1CCNC1N=Cc1nccnn1 + ClCl (chlorine) ⇌ CS(=O)(=O)C1CCNC1(Cl)N=Cc1nccnn1 + Cl (hydrogen chloride)	chlorination of a saturated carbon	-129.6	-124.7	21.9
CS(=O)(=O)C1CCNC1N=Cc1nccnn1 + O[N+](=O)[O-] (nitric acid) ⇌ CS(=O)(=O)C1CCNC1N=Cc1ncc([N+](=O)[O-])nn1 + O (water)	nitration of the aromatic ring with nitric acid	-89.6	-83.4	14.6
CS(=O)(=O)C1CCNC1N=Cc1nccnn1 + O[N+](=O)[O-] (nitric acid) ⇌ CS(=O)(=O)C1CCNC1N=Cc1nncc([N+](=O)[O-])n1 + O (water)	nitration of the aromatic ring with nitric acid	-94.8	-88.5	15.5